# Conformers (computed, isolated molecules, atoms numbered as in the SMILES, hydrogens last, ±0.1 kcal/mol)

## C=C(C)[C@@H]1CC[C@@H](c2ccccc2)C1

conformer,shape,relative energy (kcal/mol)
1,C1-C2-C4-C5 -1°; C6-C7-C8-C9 68°,0.00
2,C1-C2-C4-C5 -131°; C6-C7-C8-C9 -119°,0.19
3,C1-C2-C4-C5 9°; C6-C7-C8-C9 -126°,0.38
4,C1-C2-C4-C5 122°; C6-C7-C8-C9 20°,0.50
5,C1-C2-C4-C5 109°; C6-C7-C8-C9 50°,0.74

## C=C(C)[C@@H]1CC[C@H](c2ccccc2)C1

conformer,shape,relative energy (kcal/mol)
1,C1-C2-C4-C5 122°; C6-C7-C8-C9 121°,0.00
2,C1-C2-C4-C5 120°; C6-C7-C8-C9 126°,0.15
3,C1-C2-C4-C5 -111°; C6-C7-C8-C9 119°,0.17
4,C1-C2-C4-C5 -1°; C6-C7-C8-C9 128°,0.26
5,C1-C2-C4-C5 -127°; C6-C7-C8-C9 -52°,0.40

## C=C(C)[C@@H]1CC[C@@H](c2ccncc2)C1

conformer,shape,relative energy (kcal/mol)
1,C1-C2-C4-C5 -1°; C6-C7-C8-C9 69°,0.00
2,C1-C2-C4-C5 -132°; C6-C7-C8-C9 -118°,0.21
3,C1-C2-C4-C5 127°; C6-C7-C8-C9 70°,0.35
4,C1-C2-C4-C5 -111°; C6-C7-C8-C9 15°,0.69
5,C1-C2-C4-C5 -126°; C6-C7-C8-C9 -79°,0.81

## C=C[C@@H]1CC[C@@H](B(O)O)C1

conformer,shape,relative energy (kcal/mol)
1,C1-C2-C3-C4 -122°; C5-C6-B7-O8 33°; C6-B7-O8-H20 176°; C6-B7-O9-H21 3°,0.00
2,C1-C2-C3-C4 -123°; C5-C6-B7-O8 171°; C6-B7-O8-H20 -1°; C6-B7-O9-H21 -179°,0.47
3,C1-C2-C3-C4 -124°; C5-C6-B7-O8 154°; C6-B7-O8-H20 -3°; C6-B7-O9-H21 -178°,0.83

## C=C[C@@H]1CC[C@H](Br)C1

conformer,shape,relative energy (kcal/mol)
1,C1-C2-C3-C4 -121°,0.00
2,C1-C2-C3-C4 -123°,0.32
3,C1-C2-C3-C4 123°,1.11
4,C1-C2-C3-C4 -4°,1.12
5,C1-C2-C3-C4 104°,1.23

## C=C[C@@H]1CC[C@H](C(=O)OC)C1

conformer,shape,relative energy (kcal/mol)
1,C1-C2-C3-C4 -122°; C5-C6-C7-O8 -87°; C6-C7-O9-C10 -176°,0.00
2,C1-C2-C3-C4 -122°; C5-C6-C7-O8 -86°; C6-C7-O9-C10 -175°,0.00
3,C1-C2-C3-C4 -122°; C5-C6-C7-O8 -16°; C6-C7-O9-C10 176°,0.10
4,C1-C2-C3-C4 -122°; C5-C6-C7-O8 122°; C6-C7-O9-C10 179°,0.81
5,C1-C2-C3-C4 126°; C5-C6-C7-O8 -12°; C6-C7-O9-C10 177°,0.89